Electron affinities of radicals, computed (isolated molecules, 298.15 K, machine-learned potential, ±0.02 eV)

radical	anion	electron affinity (eV)
[NH]Cc1coc(CN)n1	[NH-]Cc1coc(CN)n1	0.939
[NH]Cc1nc(CN)co1	[NH-]Cc1nc(CN)co1	1.189
[NH]Cc1ccc2ccc(C(N)=O)cc2n1	[NH-]Cc1ccc2ccc(C(N)=O)cc2n1	1.515
CSCNC(=O)N[CH]C(C)=O	CSCNC(=O)N[CH-]C(C)=O	1.882
[CH2]C(=O)Oc1cncc(Br)c1	[CH2-]C(=O)Oc1cncc(Br)c1	2.543
[CH2]C(=O)CNC(=O)NCSC	[CH2-]C(=O)CNC(=O)NCSC	2.646
CCc1cc(C(=O)[N]c2cccs2)cc(F)c1B(O)O	CCc1cc(C(=O)[N-]c2cccs2)cc(F)c1B(O)O	2.935
CSC[N]C(=O)NCC(C)=O	CSC[N-]C(=O)NCC(C)=O	2.960
CSCNC(=O)[N]CC(C)=O	CSCNC(=O)[N-]CC(C)=O	3.058
[NH]C(=O)c1ccc2ccc(CN)nc2c1	[NH-]C(=O)c1ccc2ccc(CN)nc2c1	3.226
CCc1cc(C(=O)Nc2cccs2)cc(F)c1B([O])O	CCc1cc(C(=O)Nc2cccs2)cc(F)c1B([O-])O	3.715